Bond dissociation enthalpy by substituent (calculated, isolated molecules, 298.15 K, ±2 kJ/mol):

substituent: molecule, product, bond dissociation enthalpy (kJ/mol)
tert-butyl: CC(C)(C)CC(=O)CC(=O)N=[N+]=[N-], CC(C)(C)C[C]=O + [CH2]C(=O)N=[N+]=[N-], 318
H: CC(=O)CC(=O)N=[N+]=[N-], C[C]=O + [CH2]C(=O)N=[N+]=[N-], 321
isopropyl: CC(C)CC(=O)CC(=O)N=[N+]=[N-], CC(C)C[C]=O + [CH2]C(=O)N=[N+]=[N-], 322
carbamoyl: [N-]=[N+]=NC(=O)CC(=O)CC(N)=O, [CH2]C(=O)N=[N+]=[N-] + NC(=O)C[C]=O, 327
methoxy: COCC(=O)CC(=O)N=[N+]=[N-], COC[C]=O + [CH2]C(=O)N=[N+]=[N-], 328
formyl: [N-]=[N+]=NC(=O)CC(=O)CC=O, [CH2]C(=O)N=[N+]=[N-] + O=[C]CC=O, 329
acetamido: CC(=O)NCC(=O)CC(=O)N=[N+]=[N-], CC(=O)NC[C]=O + [CH2]C(=O)N=[N+]=[N-], 332
cyano: N#CCC(=O)CC(=O)N=[N+]=[N-], N#CC[C]=O + [CH2]C(=O)N=[N+]=[N-], 335

trimethylsilyl: CC(=O)NC(F)C[Si](C)(C)C, CC(=O)N[C](F)C[Si](C)(C)C + [H], 407
trifluoromethyl: CC(=O)NC(F)CC(F)(F)F, CC(=O)N[C](F)CC(F)(F)F + [H], 409
4-nitrophenyl: CC(=O)NC(F)Cc1ccc([N+](=O)[O-])cc1, CC(=O)N[C](F)Cc1ccc([N+](=O)[O-])cc1 + [H], 409
2-hydroxyethyl: CC(=O)NC(F)CCCO, CC(=O)N[C](F)CCCO + [H], 413
H: CC(=O)NC(C)F, C[C](F)NC(C)=O + [H], 413
dihydroxyboryl: CC(=O)NC(F)CB(O)O, CC(=O)N[C](F)CB(O)O + [H], 416
methoxycarbonyl: COC(=O)CC(F)NC(C)=O, COC(=O)C[C](F)NC(C)=O + [H], 421
methoxy: COCC(F)NC(C)=O, COC[C](F)NC(C)=O + [H], 424

methoxy: COc1cccc(NCSC)c1, COc1cccc(N[CH]SC)c1 + [H], 367
dimethylamino: CSCNc1cccc(N(C)C)c1, CS[CH]Nc1cccc(N(C)C)c1 + [H], 367
vinyl: C=Cc1cccc(NCSC)c1, C=Cc1cccc(N[CH]SC)c1 + [H], 367
phenyl: CSCNc1cccc(-c2ccccc2)c1, CS[CH]Nc1cccc(-c2ccccc2)c1 + [H], 367
H: CSCNc1ccccc1, CS[CH]Nc1ccccc1 + [H], 367
methylthio: CSCNc1cccc(SC)c1, CS[CH]Nc1cccc(SC)c1 + [H], 368
methoxycarbonyl: COC(=O)c1cccc(NCSC)c1, COC(=O)c1cccc(N[CH]SC)c1 + [H], 368
carbamoyl: CSCNc1cccc(C(N)=O)c1, CS[CH]Nc1cccc(C(N)=O)c1 + [H], 370